Effects of one substituent, calculated (gas phase, 298.15 K, ±0.5 kcal/mol)

Addition of hydrogen cyanide to the carbonyl group with C#N:

| substituent | molecule | product | reaction enthalpy (kcal/mol) |
| --- | --- | --- | --- |
| acetoxy | CC(=O)OCC(=O)COS(C)(=O)=O | CC(=O)OCC(O)(C#N)COS(C)(=O)=O | -13.1 |
| methoxycarbonyl | COC(=O)CC(=O)COS(C)(=O)=O | COC(=O)CC(O)(C#N)COS(C)(=O)=O | -12.5 |
| H | CC(=O)COS(C)(=O)=O | CC(O)(C#N)COS(C)(=O)=O | -12.4 |
| methyl | CCC(=O)COS(C)(=O)=O | CCC(O)(C#N)COS(C)(=O)=O | -11.8 |
| methylsulfonyl | CS(=O)(=O)CC(=O)COS(C)(=O)=O | CS(=O)(=O)CC(O)(C#N)COS(C)(=O)=O | -11.4 |
| benzyl | CS(=O)(=O)OCC(=O)CCc1ccccc1 | CS(=O)(=O)OCC(O)(C#N)CCc1ccccc1 | -10.9 |
| tert-butyl | CC(C)(C)CC(=O)COS(C)(=O)=O | CC(C)(C)CC(O)(C#N)COS(C)(=O)=O | -7.6 |

Bond dissociation enthalpy:

| substituent | molecule | product | bond dissociation enthalpy (kcal/mol) |
| --- | --- | --- | --- |
| methylsulfonyl | CC(=O)NC(Br)CS(C)(=O)=O | CC(=O)N[CH]CS(C)(=O)=O + [Br] | 61.5 |
| dimethylamino | CC(=O)NC(Br)CN(C)C | CC(=O)N[CH]CN(C)C + [Br] | 63.0 |
| trimethylsilyl | CC(=O)NC(Br)C[Si](C)(C)C | CC(=O)N[CH]C[Si](C)(C)C + [Br] | 65.0 |
| H | CC(=O)NC(C)Br | C[CH]NC(C)=O + [Br] | 65.7 |
| hydroxymethyl | CC(=O)NC(Br)CCO | CC(=O)N[CH]CCO + [Br] | 65.8 |
| methyl | CCC(Br)NC(C)=O | CC[CH]NC(C)=O + [Br] | 66.2 |